Conformers, computed (isolated molecules, atoms numbered as in the SMILES, hydrogens last, from a machine-learned potential, ±0.4 kJ/mol)

NCc1c(C(=O)O)cc(/C=C\NO)c2c1[C@@H](N)[C@](Cl)(C(=O)O)C2

conformer	shape	ΔE (kJ/mol)
1	H24-N1-C2-C3 179°; N1-C2-C3-C4 96°; C3-C4-C5-O6 -25°; C4-C5-O7-H28 177°; C8-C9-C10-C11 30°; hydrogen bond O22-H···N17 1.87 Å	0.00
2	H24-N1-C2-C3 179°; N1-C2-C3-C4 95°; C3-C4-C5-O6 -25°; C4-C5-O7-H28 177°; C8-C9-C10-C11 126°; hydrogen bond O22-H···N17 1.87 Å	8.83
3	H24-N1-C2-C3 -58°; N1-C2-C3-C4 89°; C3-C4-C5-O6 -25°; C4-C5-O7-H28 177°; C8-C9-C10-C11 31°	13.02
4	H24-N1-C2-C3 73°; N1-C2-C3-C4 -92°; C3-C4-C5-O6 25°; C4-C5-O7-H28 -177°; C8-C9-C10-C11 -52°	17.76
5	H24-N1-C2-C3 -60°; N1-C2-C3-C4 93°; C3-C4-C5-O6 152°; C4-C5-O7-H28 -179°; C8-C9-C10-C11 -122°	21.36

NCc1c(C(F)(F)F)ccc(C[N+](=O)[O-])c1C(=O)O

conformer	shape	ΔE (kJ/mol)
1	H20-N1-C2-C3 179°; N1-C2-C3-C4 102°; C3-C4-C5-F6 66°; C10-C11-C12-N13 -105°; C11-C12-N13-O14 -26°; hydrogen bond O19-H···N1 1.75 Å	0.00
2	H20-N1-C2-C3 180°; N1-C2-C3-C4 103°; C3-C4-C5-F6 66°; C10-C11-C12-N13 -20°; C11-C12-N13-O14 95°; hydrogen bond O19-H···N1 1.72 Å	1.12
3	H20-N1-C2-C3 178°; N1-C2-C3-C4 103°; C3-C4-C5-F6 -53°; C10-C11-C12-N13 94°; C11-C12-N13-O14 164°; hydrogen bond O19-H···N1 1.73 Å	2.65

NCc1c(C(N)=O)coc1OCc1nnns1

conformer	shape	ΔE (kJ/mol)
1	H18-N1-C2-C3 66°; N1-C2-C3-C4 62°; C3-C4-C5-N6 -14°; C4-C5-N6-H22 -173°; O9-C10-O11-C12 -64°; hydrogen bond N6-H···N1 1.97 Å	0.00
2	H18-N1-C2-C3 61°; N1-C2-C3-C4 65°; C3-C4-C5-N6 -15°; C4-C5-N6-H22 -174°; O9-C10-O11-C12 58°; hydrogen bond N6-H···N1 1.99 Å	1.61
3	H18-N1-C2-C3 60°; N1-C2-C3-C4 70°; C3-C4-C5-N6 -16°; C4-C5-N6-H22 -173°; O9-C10-O11-C12 -122°; hydrogen bond N6-H···N1 2.00 Å	4.42
4	H18-N1-C2-C3 60°; N1-C2-C3-C4 66°; C3-C4-C5-N6 -16°; C4-C5-N6-H22 -17°; O9-C10-O11-C12 54°; hydrogen bond N6-H···N1 2.00 Å	5.21